Enthalpies of isomers, calculated (isolated molecules, 298.15 K)

C8H13NO3 (±0.01 eV):

isomer	relative enthalpy (eV)
COC/C=N\OC(=O)CC1CC1	0.000
COC/C=N/OC(=O)CC1CC1	0.023

C9H14O2 (±0.02 eV):

isomer	relative enthalpy (eV)
C#CCC(=O)[C@H](O)C(C)(C)C	0.000
C#C[C@H](O)C(=O)CC(C)(C)C	0.036

C8H13NS (±0.009 eV):

isomer	relative enthalpy (eV)
CC[C@H]1CSCC[C@H]1C#N	0.000
CC[C@H]1CSCC[C@@H]1C#N	0.036

C6H10N2O2 (±0.009 eV):

isomer	relative enthalpy (eV)
CO[C@H]1N[C@@](C)(C#N)CO1	0.000
CO[C@H]1N[C@](C)(C#N)CO1	0.011